**Vibrations (computed, isolated molecules, harmonic)**

NCOc1cccc(C2CC2)c1, C10H13NO

Frequencies (harmonic, cm-1): 12, 58, 108, 117, 142, 205, 239, 306, 352, 368, 407, 452, 496, 506, 611, 626, 707, 721, 793, 806, 828, 837, 871, 894, 905, 945, 960, 981, 989, 1008, 1024, 1054, 1078, 1085, 1106, 1132, 1175, 1186, 1197, 1205, 1232, 1258, 1286, 1305, 1351, 1400, 1403, 1425, 1468, 1473, 1514, 1530, 1534, 1640, 1648, 1680, 3038, 3092, 3144, 3145, 3150, 3181, 3196, 3208, 3209, 3231, 3244, 3527, 3615
Zero-point energy: 133.8 kcal/mol
Entropy at 298.15 K (vibrations below 60 cm^-1 counted as 60): 439.6 J/(mol K)
Rotational constants (GHz): 1.570, 0.550, 0.419

NCOc1cccc(N)c1, C7H10N2O

Frequencies (harmonic, cm-1): 51, 123, 215, 223, 255, 291, 310, 392, 428, 460, 512, 537, 591, 606, 657, 701, 745, 771, 830, 857, 861, 933, 950, 974, 1010, 1034, 1100, 1137, 1148, 1182, 1206, 1277, 1324, 1337, 1359, 1395, 1426, 1508, 1526, 1535, 1637, 1657, 1674, 1681, 3076, 3145, 3178, 3188, 3195, 3217, 3530, 3570, 3616, 3673
Zero-point energy: 105.5 kcal/mol
Entropy at 298.15 K (vibrations below 60 cm^-1 counted as 60): 391.9 J/(mol K)
Rotational constants (GHz): 3.108, 0.799, 0.674

NCOc1cccc(O)c1, C7H9NO2

Frequencies (harmonic, cm-1): 59, 121, 151, 231, 239, 339, 345, 372, 377, 462, 489, 533, 607, 626, 695, 755, 773, 846, 850, 862, 960, 977, 987, 1006, 1024, 1101, 1170, 1181, 1200, 1230, 1258, 1314, 1340, 1361, 1400, 1424, 1516, 1529, 1535, 1647, 1668, 1680, 3042, 3097, 3178, 3197, 3217, 3229, 3529, 3618, 3848
Zero-point energy: 97.5 kcal/mol
Entropy at 298.15 K (vibrations below 60 cm^-1 counted as 60): 393.6 J/(mol K)
Rotational constants (GHz): 2.745, 0.793, 0.619

NCc1cccc(OCC(=O)O)c1, C9H11NO3

Frequencies (harmonic, cm-1): 33, 37, 55, 92, 136, 156, 210, 238, 275, 282, 362, 420, 455, 527, 545, 581, 585, 612, 652, 665, 704, 759, 795, 854, 889, 896, 904, 953, 989, 1015, 1019, 1047, 1068, 1097, 1114, 1178, 1179, 1199, 1244, 1258, 1288, 1292, 1340, 1352, 1382, 1410, 1427, 1483, 1496, 1514, 1530, 1646, 1654, 1661, 1856, 3002, 3048, 3058, 3100, 3181, 3196, 3210, 3222, 3504, 3594, 3728
Zero-point energy: 121.9 kcal/mol
Entropy at 298.15 K (vibrations below 60 cm^-1 counted as 60): 465.3 J/(mol K)
Rotational constants (GHz): 1.415, 0.404, 0.319